Isomers, computed (isolated molecules, 298.15 K):

C7H10FN5O2 (±0.7 kcal/mol):

| isomer | relative enthalpy (kcal/mol) |
| --- | --- |
| O=C(Oc1nn[nH]n1)[C@@H]1NCCC[C@@H]1F | 0.0 |
| COc1cc(CN(/C=N/O)CF)nnn1 | 56.6 |
| C#C[C@@H](O)[C@@H](F)n1nnnc1OCCN | 53.5 |

C8H12O3 (±0.2 kcal/mol):

| isomer | relative enthalpy (kcal/mol) |
| --- | --- |
| C=C[C@@H]1CCC[C@H](C(=O)O)O1 | 0.0 |
| C=C[C@@H]1CCC[C@@H](C(=O)O)O1 | 1.5 |

C5H9NO (±0.3 kcal/mol):

| isomer | relative enthalpy (kcal/mol) |
| --- | --- |
| C[C@@H](CO)CC#N | 4.9 |
| C1N[C@@H]2C[C@@H]2CO1 | 36.9 |
| CC/C=N/CC=O | 20.2 |
| N[C@@H]1CCCC1=O | 0.0 |
| C=CC[C@@H]1O[C@H]1N | 37.5 |
| OCN1C=CCC1 | 21.8 |

C8H9NS (±0.2 kcal/mol):

| isomer | relative enthalpy (kcal/mol) |
| --- | --- |
| C=C/C=C/S[C@@H](C#N)C=C | 0.0 |
| C=C/C=C\S[C@@H](C#N)C=C | 0.3 |

C11H15N5OSSi (±0.3 kcal/mol):

| isomer | relative enthalpy (kcal/mol) |
| --- | --- |
| C[Si](C)(CNO)c1ncc(/N=C\c2nccs2)cn1 | 3.2 |
| C[Si](C)(CNO)c1ncc(/N=C/c2nccs2)cn1 | 0.0 |

C8H12OSi (±0.2 kcal/mol):

| isomer | relative enthalpy (kcal/mol) |
| --- | --- |
| C=C[C@@H](C#CC)O/C=C\[SiH3] | 1.5 |
| C=C[C@@H](C#CC)O/C=C/[SiH3] | 0.0 |